Isomers (calculated, isolated molecules, 298.15 K):

**C13H21N5S (±0.8 kcal/mol)**

isomer: ΔH relative to the lowest isomer listed (kcal/mol)
CN(c1cccnn1)[C@@H]1SCCC[C@H]2CC[C@]21NN: 33.8
C(=N\[C@@H]1CCS[C@@H]2CCCC[C@H]2CC1)/c1nnn[nH]1: 0.0

**C7H15NO3S2 (±0.2 kcal/mol)**

NS(=O)(=O)[C@@H]1CC[C@@H](CCO)CS1: 0.9
NS(=O)(=O)[C@@H]1CC[C@H](CCO)CS1: 0.0

**C8H14FN (±0.2 kcal/mol)**

CN(/C=C\C1CCC1)CF: 4.5
CN(/C=C/C1CCC1)CF: 0.0